# Isomers (computed, gas phase, 298.15 K)

## C13H15Cl (±3 kJ/mol)

isomer,relative enthalpy (kJ/mol)
CC#CCC[C@@H](Cl)Cc1ccccc1,25
ClC/C=C/[C@@H]1C[C@H]1Cc1ccccc1,23
C=C(C)[C@@H]1CC[C@H]1c1ccc(Cl)cc1,0
C=CCC[C@@H](C=C)c1ccc(Cl)cc1,8

## C6H5BrO3 (±0.8 kJ/mol)

isomer,relative enthalpy (kJ/mol)
C=C/C=C(\C(=O)O)C(=O)Br,0
C=C/C=C(/C(=O)O)C(=O)Br,3

## C14H14N4O3S (±1.3 kJ/mol)

isomer,relative enthalpy (kJ/mol)
N#Cc1ccc(OC[C@@H]2C[C@@H]([N+](=O)[O-])CCN2)c2scnc12,10
N#Cc1ccc(OC[C@@H]2C[C@H]([N+](=O)[O-])CCN2)c2scnc12,0